Bonds broken and formed (computed, gas phase, 298.15 K, bond dissociation enthalpies in kcal/mol, from a machine-learned potential, ±0.6 kcal/mol)

COCC(Cl)C(=O)NCC(C)(C)C + C → CCOC + CC(C)(C)CNC(=O)CCl: ΔH 5.3 kcal/mol
  broken: C-C in COCC(Cl)C(=O)NCC(C)(C)C 81.2, C-H in C 104.7
  formed: C-C in CCOC 87.2, C-H in CC(C)(C)CNC(=O)CCl 93.4

O=CC(C=Cc1ccco1)B(O)O + O → O=CC(O)B(O)O + C=Cc1ccco1: ΔH 13.4 kcal/mol
  broken: C-C in O=CC(C=Cc1ccco1)B(O)O 92.1, O-H in O 118.6
  formed: C-O in O=CC(O)B(O)O 84.4, C-H in C=Cc1ccco1 112.9

C=CC(N)C(=O)NCCO + ClCl → C=CCl + NC(Cl)C(=O)NCCO: ΔH -22.2 kcal/mol
  broken: C-C in C=CC(N)C(=O)NCCO 88.0, Cl-Cl in ClCl 57.8
  formed: C-Cl in C=CCl 94.6, C-Cl in NC(Cl)C(=O)NCCO 73.4